Bond dissociation enthalpy by substituent, calculated (gas phase, 298.15 K, machine-learned potential, ±0.5 kcal/mol):

substituent	molecule	product	bond dissociation enthalpy (kcal/mol)
fluoro	CC(C)C1CCN(F)CC1	CC(C)C1[CH]CN(F)CC1 + [H]	99.6
bromo	CC(C)C1CCN(Br)CC1	CC(C)C1[CH]CN(Br)CC1 + [H]	99.7
hydroxymethyl	CC(C)C1CCN(CO)CC1	CC(C)C1[CH]CN(CO)CC1 + [H]	99.9
hydroxy	CC(C)C1CCN(O)CC1	CC(C)C1[CH]CN(O)CC1 + [H]	100.0
mercapto	CC(C)C1CCN(S)CC1	CC(C)C1[CH]CN(S)CC1 + [H]	100.1
aminomethyl	CC(C)C1CCN(CN)CC1	CC(C)C1[CH]CN(CN)CC1 + [H]	100.3
ethynyl	C#CN1CCC(C(C)C)CC1	C#CN1C[CH]C(C(C)C)CC1 + [H]	100.3
carboxy	CC(C)C1CCN(C(=O)O)CC1	CC(C)C1[CH]CN(C(=O)O)CC1 + [H]	100.4

substituent	molecule	product	bond dissociation enthalpy (kcal/mol)
propynyl	CC#CC(N)C(=O)NCC1CCC1	CC#C[C](N)C(=O)NCC1CCC1 + [H]	71.6
4-aminophenyl	Nc1ccc(C(N)C(=O)NCC2CCC2)cc1	N[C](C(=O)NCC1CCC1)c1ccc(N)cc1 + [H]	76.6
cyano	N#CC(N)C(=O)NCC1CCC1	N#C[C](N)C(=O)NCC1CCC1 + [H]	81.3
dimethylphosphino	CP(C)C(N)C(=O)NCC1CCC1	CP(C)[C](N)C(=O)NCC1CCC1 + [H]	85.0
phenoxy	NC(Oc1ccccc1)C(=O)NCC1CCC1	N[C](Oc1ccccc1)C(=O)NCC1CCC1 + [H]	85.3
H	NCC(=O)NCC1CCC1	N[CH]C(=O)NCC1CCC1 + [H]	87.9